## Calculated proton affinities (gas phase, 298.15 K, ±0.5 kcal/mol)

### NS(=O)(=O)CCF

ion formed	atom	proton affinity (kcal/mol)
NS(=O)(=[OH+])CCF	O	190.0

### CC(=O)OC1CC(C(=O)O)OC1=O

ion formed	atom	proton affinity (kcal/mol)
CC(=O)OC1CC(C(=O)O)OC1=[OH+]	O	205.2
CC(=[OH+])OC1CC(C(=O)O)OC1=O	O	201.1
CC(=O)OC1CC(C(O)=[OH+])OC1=O	O	200.1
CC(=O)[OH+]C1CC(C(=O)O)OC1=O	O	187.7
CC(=O)OC1CC(C(=O)O)[OH+]C1=O	O	184.5

### COCC=NCC(C)C

ion formed	atom	proton affinity (kcal/mol)
COCC=[NH+]CC(C)C	N	232.5

### CS(=O)(=O)CC=CCS(C)(=O)=O

ion formed	atom	proton affinity (kcal/mol)
CS(=O)(=O)CC=CCS(C)(=O)=[OH+]	O	209.2

### O=C(CF)OCS

ion formed	atom	proton affinity (kcal/mol)
[OH+]=C(CF)OCS	O	191.9
O=C(CF)OC[SH2+]	S	180.5
O=C(CF)[OH+]CS	O	173.6

### COCC=CC(O)S(C)=O

ion formed	atom	proton affinity (kcal/mol)
COCC=CC(O)S(C)=[OH+]	O	222.8

### CS(=O)(=O)OCN

ion formed	atom	proton affinity (kcal/mol)
CS(=O)(=O)OC[NH3+]	N	209.5

### C=CCCC(=O)OC(C=C)CC#N

ion formed	atom	proton affinity (kcal/mol)
C=CCCC(=[OH+])OC(C=C)CC#N	O	206.6
C=CCCC(=O)OC(C=C)CC#[NH+]	N	191.8
C=CCCC(=O)[OH+]C(C=C)CC#N	O	188.3

### c1cc(OC2CCC3CCCCNC32)nnn1

ion formed	atom	proton affinity (kcal/mol)
c1cc(OC2CCC3CCCC[NH2+]C32)nnn1	N	238.6
c1cc(OC2CCC3CCCCNC32)n[nH+]n1	N	222.2
c1cc(OC2CCC3CCCCNC32)nn[nH+]1	N	221.1

### C=Cc1ccc(B(O)O)c(C)c1C(C)=O

ion formed	atom	proton affinity (kcal/mol)
C=Cc1ccc(B(O)O)c(C)c1C(C)=[OH+]	O	205.8
C=Cc1ccc(B(O)[OH2+])c(C)c1C(C)=O	O	181.6

### NN(CCO)C(F)(F)c1nc(Cc2ncccc2C=NO)ns1

ion formed	atom	proton affinity (kcal/mol)
NN(CCO)C(F)(F)c1nc(Cc2[nH+]cccc2C=NO)ns1	N	230.3
NN(CCO)C(F)(F)c1[nH+]c(Cc2ncccc2C=NO)ns1	N	227.7
[NH3+]N(CCO)C(F)(F)c1nc(Cc2ncccc2C=NO)ns1	N	225.9
NN(CCO)C(F)(F)c1nc(Cc2ncccc2C=NO)[nH+]s1	N	224.0
NN(CCO)C(F)(F)c1nc(Cc2ncccc2C=[NH+]O)ns1	N	221.5
N[NH+](CCO)C(F)(F)c1nc(Cc2ncccc2C=NO)ns1	N	214.8